## Computed geometry (gas phase, Å, at the energy minimum)

29
C8H16ClNO2Si
H 0.309 -1.685 3.834
H -1.525 -0.157 0.427
C -1.195 -0.726 2.519
H -0.738 -1.433 -2.746
O -2.318 1.369 2.114
H 0.501 0.078 3.647
H 2.251 -0.654 -3.232
H 1.096 2.602 -0.731
C 0.216 -0.852 3.145
C -0.922 -0.389 -2.494
C 1.988 0.368 -2.957
N 0.460 -0.368 0.976
H -1.872 0.790 3.983
H -0.111 2.746 -2.011
Cl -1.186 -2.502 0.428
H -0.576 2.150 -0.415
C -0.894 -0.799 1.031
H 2.232 -0.257 -0.035
C -1.848 0.583 2.897
H 1.267 -1.673 -0.466
C 1.216 -0.602 -0.235
C 0.213 2.133 -1.168
H 1.710 0.895 -3.871
H 2.880 0.848 -2.553
O 1.087 -1.107 2.058
H -1.177 0.141 -3.414
H -1.796 -0.358 -1.844
H -1.854 -1.533 2.835
Si 0.587 0.393 -1.723

Structure: C[Si](C)(C)CN1OC[C@@H](C=O)[C@@H]1Cl

29
C8H16ClNO2Si
C -1.853 -1.283 -0.295
O -3.778 -1.694 2.699
O -0.580 -0.074 1.108
H 2.369 0.921 -3.094
H 2.782 -1.070 -0.752
H -0.240 -1.724 2.307
C 1.315 2.484 0.435
H 0.644 3.239 0.024
H 3.152 2.235 -2.218
H -1.688 -2.967 1.006
H 2.255 -0.634 0.874
H -0.053 -0.253 -2.119
H -4.195 -2.377 0.857
H -1.580 -0.642 2.790
H 1.513 2.440 -2.825
H -1.899 -1.955 -1.145
C 2.201 1.723 -2.374
Si 1.530 1.068 -0.757
N -0.557 -0.709 -0.190
H 3.648 0.175 0.149
C 2.660 -0.238 -0.057
Cl -3.202 -0.069 -0.583
C -1.068 -1.110 1.954
H 2.273 2.965 0.637
H 0.895 2.139 1.379
C -0.145 0.280 -1.170
H -0.914 1.052 -1.296
C -3.456 -1.992 1.578
C -2.029 -1.931 1.079

Structure: C[Si](C)(C)CN1OC[C@@H](C=O)[C@H]1Cl